**Heats of reaction, calculated (gas phase, 298.15 K, ±0.6 kcal/mol)**

reaction: type | reaction enthalpy (kcal/mol)
- Oc1ccc(Br)nn1 + chlorine, ClCl = Oc1nnc(Br)cc1Cl + hydrogen chloride, Cl: chlorination of the aromatic ring | -26.2
- Oc1ccc(Br)nn1 + nitric acid, O[N+](=O)[O-] = O=[N+]([O-])c1cc(Br)nnc1O + water, O: nitration of the aromatic ring with nitric acid | -21.6